# Computed reaction energies (isolated molecules, 298.15 K, ±0.03 eV)

reaction	type	reaction enthalpy (eV)
O=CCCc1cccc(-c2ccccc2)c1 + hydrogen, [H][H] ⇌ OCCCc1cccc(-c2ccccc2)c1	hydrogenation of the C=O bond	-0.734
C=C(C)CC(=NC)c1cccs1 + hydrogen, [H][H] ⇌ CN=C(CC(C)C)c1cccs1	hydrogenation of the C=C bond	-1.217
C#CCOO + methane, C ⇌ propyne, C#CC + methyl hydroperoxide, COO	exchange of groups with methane	0.071
C=CC(CC(=O)O)OCC=CP(C)C + hydrogen chloride, Cl ⇌ CP(C)C=CCOC(CCCl)CC(=O)O	addition of hydrogen chloride to the C=C bond	-0.603
COC(=O)C(N)CO + methane, C ⇌ CC(N)CO + methyl formate, COC=O	exchange of groups with methane	0.366
CSCCCC(N)=O + chlorine, ClCl ⇌ CSC(Cl)CCC(N)=O + hydrogen chloride, Cl	chlorination of a saturated carbon	-1.314
NC(=O)C1CCN1 + chlorine, ClCl ⇌ NC(=O)C1(Cl)CCN1 + hydrogen chloride, Cl	chlorination of a saturated carbon	-1.371
CC(C)C(C)CCC1CC1 + methane, C ⇌ isobutane, CC(C)C + CCCCC1CC1	exchange of groups with methane	0.087
C[Si](C)(C)CN(C=O)CCC#N + methane, C ⇌ hydrogen cyanide, C#N + CCCN(C=O)C[Si](C)(C)C	exchange of groups with methane	0.398
CC(=O)NC1CCOC1 + water, O ⇌ acetic acid, CC(=O)O + NC1CCOC1	hydrolysis of the C(=O)-N bond	0.255
C=CCOC(C=C)c1cccs1 + bromine, BrBr ⇌ C=CC(OCC(Br)CBr)c1cccs1	addition of bromine to the C=C bond	-1.284
NCC1CC([N+](=O)[O-])C(=O)O1 + methane, C ⇌ CC1CC([N+](=O)[O-])C(=O)O1 + methylamine, CN	exchange of groups with methane	0.267